**Heats of reaction, calculated (gas phase, 298.15 K, from a machine-learned potential, ±0.6 kcal/mol)**

reaction: type; reaction enthalpy (kcal/mol); ΔG (kcal/mol); log10 K
CCc1ccnc(Cl)n1 + chlorine, ClCl = CC(Cl)c1ccnc(Cl)n1 + hydrogen chloride, Cl: chlorination of a saturated carbon; -28.9; -27.9; 20.5